# Calculated geometry and vibrations of OB(O)[C@@H](Cl)CCCCl, C4H9BCl2O2 (isolated molecules, Å, at the energy minimum)

Harmonic vibrations (cm^-1): 30, 41, 72, 124, 141, 198, 251, 272, 354, 380, 451, 488, 578, 626, 645, 684, 738, 769, 816, 872, 991, 1020, 1030, 1055, 1069, 1116, 1162, 1207, 1228, 1274, 1315, 1331, 1356, 1402, 1423, 1451, 1480, 1491, 1495, 3032, 3042, 3074, 3085, 3090, 3100, 3151, 3812, 3857
Zero-point energy: 369 kJ/mol
Entropy at 298.15 K (vibrations below 60 cm^-1 counted as 60): 432.9 J/(mol K)
Rotational constants (GHz): 1.654, 0.582, 0.476

18
OB(O)[C@@H](Cl)CCCCl C4H9BCl2O2
C 0.72 0.77 -0.51
H 1.64 -0.33 1.09
B -1.62 -1.17 0.00
H 0.12 0.44 1.52
C -0.13 -1.40 0.51
H -3.28 -0.26 0.41
C 0.63 -0.10 0.73
H -0.16 -1.96 1.44
Cl 0.76 -2.47 -0.64
C 1.53 2.04 -0.29
O -2.14 -1.74 -1.12
H 2.52 1.81 0.10
H -1.48 -2.29 -1.56
H 1.20 0.22 -1.32
H -0.28 1.05 -0.85
Cl 0.75 3.12 0.91
H 1.62 2.61 -1.21
O -2.39 -0.35 0.76